**Reaction enthalpies from bond strengths, calculated (gas phase, 298.15 K, bond dissociation enthalpies in kcal/mol, ±0.5 kcal/mol)**

CN=COc1ccccc1 + Cl -> CN=CCl + Oc1ccccc1; broken C-O in CN=COc1ccccc1 73.1, Cl-H in Cl 103.0; formed C-Cl in CN=CCl 86.6, O-H in Oc1ccccc1 87.6; ΔH 176.1 - 174.2 = 1.9 kcal/mol